Reaction thermochemistry (computed, gas phase, 298.15 K, from a machine-learned potential, ±0.8 kcal/mol)

| reaction | type | reaction enthalpy (kcal/mol) | ΔG (kcal/mol) |
| --- | --- | --- | --- |
| CN(C)c1nc(Cl)cc(C=O)n1 + methylamine, CN -> CN=Cc1cc(Cl)nc(N(C)C)n1 + water, O | imine formation with methylamine | -7.4 | -5.9 |
| CN(C)c1nc(Cl)cc(C=O)n1 + methanol, CO -> COC(O)c1cc(Cl)nc(N(C)C)n1 | addition of methanol to the carbonyl group | -12.3 | 0.9 |
| CN(C)c1nc(Cl)cc(C=O)n1 + hydrogen, [H][H] -> CN(C)c1nc(Cl)cc(CO)n1 | hydrogenation of the C=O bond | -19.5 | -10.7 |
| CN(C)c1nc(Cl)cc(C=O)n1 + nitric acid, O[N+](=O)[O-] -> CN(C)c1nc(Cl)c([N+](=O)[O-])c(C=O)n1 + water, O | nitration of the aromatic ring with nitric acid | -17.7 | -16.3 |
| CN(C)c1nc(Cl)cc(C=O)n1 + hydrogen peroxide, OO -> CN(C)c1nc(Cl)cc(C(=O)O)n1 + water, O | oxidation of the C(=O)-H group with hydrogen peroxide | -87.7 | -85.8 |
| CN(C)c1nc(Cl)cc(C=O)n1 + chlorine, ClCl -> CN(C)c1nc(Cl)c(Cl)c(C=O)n1 + hydrogen chloride, Cl | chlorination of the aromatic ring | -21.5 | -20.9 |
| CN(C)c1nc(Cl)cc(C=O)n1 + water, O -> CN(C)c1nc(Cl)cc(C(O)O)n1 | hydration of the carbonyl group | -7.1 | 4.5 |
| CN(C)c1nc(Cl)cc(C=O)n1 + hydrogen cyanide, C#N -> CN(C)c1nc(Cl)cc(C(O)C#N)n1 | addition of hydrogen cyanide to the carbonyl group | -13.1 | -1.7 |